Calculated electron affinities of radicals (isolated molecules, 298.15 K, ±0.5 kcal/mol)

radical: anion; electron affinity (kcal/mol)
CSC1CCC[C]1C=O: CSC1CCC[C-]1C=O; 44.4